Proton affinities, calculated (isolated molecules, 298.15 K, ±1.9 kJ/mol)

N#CCC(=O)NO:

ion formed	atom	proton affinity (kJ/mol)
N#CCC(=[OH+])NO	O	800.3
[NH+]#CCC(=O)NO	N	778.2

NC(=O)CC(=O)NO:

ion formed	atom	proton affinity (kJ/mol)
NC(=[OH+])CC(=O)NO	O	896.1
NC(=O)CC(=[OH+])NO	O	896.0

NCCC(=O)NO:

ion formed	atom	proton affinity (kJ/mol)
[NH3+]CCC(=O)NO	N	936.1

O=C(CB(O)O)NO:

ion formed	atom	proton affinity (kJ/mol)
ONC(=[OH+])CB(O)O	O	879.4
O=C(CB(O)[OH2+])NO	O	761.2

O=C(CC(F)F)NO:

ion formed	atom	proton affinity (kJ/mol)
ONC(=[OH+])CC(F)F	O	844.5

O=C(CC1CC1)NO:

ion formed	atom	proton affinity (kJ/mol)
ONC(=[OH+])CC1CC1	O	875.7